# Conformers of CN(C)[C@H]1N[C@@H](C(N)=O)C[C@@H]1S(=O)(=O)c1ncn[nH]1 (calculated, gas phase, atoms numbered as in the SMILES, hydrogens last, from a machine-learned potential, ±0.1 kcal/mol)

conformer: shape | relative energy (kcal/mol)
1: C1-N2-C4-N5 -64°; N5-C6-C7-N8 12°; C6-C7-N8-H29 0°; C10-C11-S12-O13 178°; C11-S12-C15-N16 57° | 0.00
2: C1-N2-C4-N5 -65°; N5-C6-C7-N8 13°; C6-C7-N8-H29 -180°; C10-C11-S12-O13 -176°; C11-S12-C15-N16 -67° | 0.27
3: C1-N2-C4-N5 67°; N5-C6-C7-N8 -33°; C6-C7-N8-H29 175°; C10-C11-S12-O13 62°; C11-S12-C15-N16 64° | 0.35
4: C1-N2-C4-N5 176°; N5-C6-C7-N8 -5°; C6-C7-N8-H29 177°; C10-C11-S12-O13 -47°; C11-S12-C15-N16 58° | 1.07
5: C1-N2-C4-N5 -54°; N5-C6-C7-N8 -31°; C6-C7-N8-H29 -6°; C10-C11-S12-O13 58°; C11-S12-C15-N16 -58° | 3.07